Geometry of COC[C@H]1CC[C@@H]([C@@H]2CO2)CC1, C10H18O2 (calculated, isolated molecules, Å, at the energy minimum)

30
COC[C@H]1CC[C@@H]([C@@H]2CO2)CC1 C10H18O2
C -1.01 -2.05 -1.69
C -0.61 0.34 -1.09
H 3.51 3.39 0.52
H 3.62 1.69 0.00
H -0.09 -0.70 2.66
H 1.84 0.71 2.19
H -1.67 -0.28 2.02
H -3.01 -1.79 -2.57
H -0.37 1.73 2.07
H 3.73 2.11 1.73
C -1.16 -1.01 -0.62
H 0.01 -2.26 -2.00
C -0.48 -1.44 0.67
H -1.84 -2.74 -3.62
H 0.58 -1.64 0.46
H -2.23 -0.90 -0.43
H -1.13 0.66 -2.00
O -1.82 -3.22 -1.55
O 1.85 2.30 0.88
C -0.76 1.40 -0.01
H -0.33 2.35 -0.35
H 1.78 0.29 0.48
C -2.08 -2.34 -2.64
C 3.25 2.37 0.78
H 0.44 0.22 -1.37
C -0.10 0.99 1.31
C 1.42 1.00 1.22
C -0.61 -0.38 1.76
H -0.91 -2.39 1.01
H -1.82 1.57 0.18

Rotational constants (GHz): 2.023, 0.428, 0.409